Computed conformers (isolated molecules, atoms numbered as in the SMILES, hydrogens last, ±0.1 kcal/mol)

CC(=O)N[C@H](N)c1ncncc1CSc1cc[nH]c1

conformer: shape | ΔE (kcal/mol)
- 1: C1-C2-N4-C5 -180°; C2-N4-C5-N6 -69°; N4-C5-N6-H25 -57°; N4-C5-C7-N8 16°; C11-C12-C13-S14 -78° | 0.00
- 2: C1-C2-N4-C5 180°; C2-N4-C5-N6 -66°; N4-C5-N6-H25 59°; N4-C5-C7-N8 15°; C11-C12-C13-S14 -98° | 0.95
- 3: C1-C2-N4-C5 -178°; C2-N4-C5-N6 -76°; N4-C5-N6-H25 -56°; N4-C5-C7-N8 23°; C11-C12-C13-S14 -104° | 1.01
- 4: C1-C2-N4-C5 179°; C2-N4-C5-N6 -164°; N4-C5-N6-H25 160°; N4-C5-C7-N8 71°; C11-C12-C13-S14 77° | 2.78
- 5: C1-C2-N4-C5 15°; C2-N4-C5-N6 -85°; N4-C5-N6-H25 -59°; N4-C5-C7-N8 44°; C11-C12-C13-S14 -78° | 3.50

CC(=O)N[C@H](N)c1sccc1OC#N

- 1: C1-C2-N4-C5 -175°; C2-N4-C5-N6 -156°; N4-C5-N6-H20 60°; N4-C5-C7-S8 -99°; C10-C11-O12-C13 129°; hydrogen bond N4-H···N14 2.27 Å | 0.00
- 2: C1-C2-N4-C5 179°; C2-N4-C5-N6 -68°; N4-C5-N6-H20 -59°; N4-C5-C7-S8 -116°; C10-C11-O12-C13 1° | 1.22
- 3: C1-C2-N4-C5 178°; C2-N4-C5-N6 -68°; N4-C5-N6-H20 60°; N4-C5-C7-S8 -115°; C10-C11-O12-C13 3° | 1.22
- 4: C1-C2-N4-C5 -173°; C2-N4-C5-N6 -165°; N4-C5-N6-H20 -172°; N4-C5-C7-S8 70°; C10-C11-O12-C13 -4° | 1.36
- 5: C1-C2-N4-C5 179°; C2-N4-C5-N6 -156°; N4-C5-N6-H20 61°; N4-C5-C7-S8 -145°; C10-C11-O12-C13 -136° | 1.42

CC(=O)N[C@H](/N=C/c1csnc1Br)c1cnc2[nH]ncc2n1

- 1: C1-C2-N4-C5 -173°; C2-N4-C5-N6 -85°; N4-C5-N6-C7 6°; N6-C7-C8-C9 -4°; N4-C5-C14-C15 -178° | 0.00
- 2: C1-C2-N4-C5 180°; C2-N4-C5-N6 -78°; N4-C5-N6-C7 107°; N6-C7-C8-C9 4°; N4-C5-C14-C15 -172° | 0.50
- 3: C1-C2-N4-C5 180°; C2-N4-C5-N6 -79°; N4-C5-N6-C7 106°; N6-C7-C8-C9 0°; N4-C5-C14-C15 -172° | 0.52
- 4: C1-C2-N4-C5 -178°; C2-N4-C5-N6 -78°; N4-C5-N6-C7 103°; N6-C7-C8-C9 160°; N4-C5-C14-C15 180° | 2.94
- 5: C1-C2-N4-C5 173°; C2-N4-C5-N6 -162°; N4-C5-N6-C7 148°; N6-C7-C8-C9 -3°; N4-C5-C14-C15 10° | 3.08

CC(=O)N[C@H](/N=C\c1csnc1Br)c1cnc2[nH]ncc2n1

- 1: C1-C2-N4-C5 174°; C2-N4-C5-N6 -80°; N4-C5-N6-C7 131°; N6-C7-C8-C9 -59°; N4-C5-C14-C15 -166° | 0.00
- 2: C1-C2-N4-C5 -171°; C2-N4-C5-N6 -86°; N4-C5-N6-C7 2°; N6-C7-C8-C9 105°; N4-C5-C14-C15 -178° | 3.17
- 3: C1-C2-N4-C5 -178°; C2-N4-C5-N6 -159°; N4-C5-N6-C7 179°; N6-C7-C8-C9 -64°; N4-C5-C14-C15 -106° | 4.33
- 4: C1-C2-N4-C5 175°; C2-N4-C5-N6 -162°; N4-C5-N6-C7 167°; N6-C7-C8-C9 -71°; N4-C5-C14-C15 48° | 4.58

CC(=O)N[C@H](NN)Nc1cnc2nc(C)sc2n1

- 1: C1-C2-N4-C5 -179°; C2-N4-C5-N6 -173°; N4-C5-N6-N7 -60°; C5-N6-N7-H25 -79°; N4-C5-N8-C9 -165°; hydrogen bond N6-H···N18 2.25 Å | 0.00
- 2: C1-C2-N4-C5 176°; C2-N4-C5-N6 -77°; N4-C5-N6-N7 168°; C5-N6-N7-H25 -91°; N4-C5-N8-C9 64°; hydrogen bond N4-H···N18 2.10 Å | 1.62
- 3: C1-C2-N4-C5 -173°; C2-N4-C5-N6 -63°; N4-C5-N6-N7 -60°; C5-N6-N7-H25 89°; N4-C5-N8-C9 -138°; hydrogen bond N6-H···O3 2.26 Å | 1.98
- 4: C1-C2-N4-C5 -172°; C2-N4-C5-N6 -126°; N4-C5-N6-N7 56°; C5-N6-N7-H25 -33°; N4-C5-N8-C9 64°; hydrogen bond N4-H···N18 2.24 Å | 2.27
- 5: C1-C2-N4-C5 172°; C2-N4-C5-N6 -174°; N4-C5-N6-N7 127°; C5-N6-N7-H25 40°; N4-C5-N8-C9 -162°; hydrogen bond N8-H···O3 2.29 Å | 2.58

CC(=O)N[C@](NO)(P(C)C)[Si](C)(C)N1C[C@H]([N+](=O)[O-])C[C@H]1C(C)=O

- 1: C1-C2-N4-C5 171°; C2-N4-C5-N6 -96°; N4-C5-N6-O7 -58°; C5-N6-O7-H30 -123°; N4-C5-P8-C9 29°; hydrogen bond N6-H···O24 2.08 Å | 0.00
- 2: C1-C2-N4-C5 -176°; C2-N4-C5-N6 -44°; N4-C5-N6-O7 90°; C5-N6-O7-H30 -80°; N4-C5-P8-C9 179°; hydrogen bond O7-H···O3 1.71 Å | 4.59
- 3: C1-C2-N4-C5 -174°; C2-N4-C5-N6 -36°; N4-C5-N6-O7 80°; C5-N6-O7-H30 -67°; N4-C5-P8-C9 79°; hydrogen bond O7-H···O3 1.70 Å | 5.16
- 4: C1-C2-N4-C5 -178°; C2-N4-C5-N6 -32°; N4-C5-N6-O7 75°; C5-N6-O7-H30 -63°; N4-C5-P8-C9 -48°; hydrogen bond O7-H···O3 1.67 Å | 6.75
- 5: C1-C2-N4-C5 179°; C2-N4-C5-N6 -40°; N4-C5-N6-O7 93°; C5-N6-O7-H30 -83°; N4-C5-P8-C9 77°; hydrogen bond O7-H···O3 1.79 Å | 9.60